Conformers (calculated, isolated molecules, atoms numbered as in the SMILES, hydrogens last, ±0.4 kJ/mol)

O=C(O)OC[C@H]1CCCN[C@H](C(=O)O)C1:

| conformer | shape | ΔE (kJ/mol) |
| --- | --- | --- |
| 1 | O1-C2-O3-H16 0°; O1-C2-O4-C5 0°; C2-O4-C5-C6 -180°; O4-C5-C6-C7 -59°; N10-C11-C12-O13 7°; hydrogen bond N10-H···O13 2.18 Å | 0.0 |
| 2 | O1-C2-O3-H16 0°; O1-C2-O4-C5 -2°; C2-O4-C5-C6 -84°; O4-C5-C6-C7 -179°; N10-C11-C12-O13 6°; hydrogen bond N10-H···O13 2.18 Å | 1.3 |
| 3 | O1-C2-O3-H16 0°; O1-C2-O4-C5 -5°; C2-O4-C5-C6 -83°; O4-C5-C6-C7 174°; N10-C11-C12-O13 -26° | 1.6 |
| 4 | O1-C2-O3-H16 -1°; O1-C2-O4-C5 -1°; C2-O4-C5-C6 -118°; O4-C5-C6-C7 58°; N10-C11-C12-O13 -170°; hydrogen bond O14-H···N10 1.88 Å | 4.3 |
| 5 | O1-C2-O3-H16 0°; O1-C2-O4-C5 0°; C2-O4-C5-C6 -178°; O4-C5-C6-C7 65°; N10-C11-C12-O13 -152° | 8.1 |

O=C(O)OC[C@H]1CCCN[C@@H](C(=O)O)C1:

| conformer | shape | ΔE (kJ/mol) |
| --- | --- | --- |
| 1 | O1-C2-O3-H16 0°; O1-C2-O4-C5 0°; C2-O4-C5-C6 -178°; O4-C5-C6-C7 62°; N10-C11-C12-O13 169°; hydrogen bond O14-H···N10 1.88 Å | 0.0 |
| 2 | O1-C2-O3-H16 1°; O1-C2-O4-C5 0°; C2-O4-C5-C6 180°; O4-C5-C6-C7 -63°; N10-C11-C12-O13 170°; hydrogen bond O14-H···N10 1.87 Å | 1.7 |
| 3 | O1-C2-O3-H16 180°; O1-C2-O4-C5 -1°; C2-O4-C5-C6 -80°; O4-C5-C6-C7 178°; N10-C11-C12-O13 168°; hydrogen bond O14-H···N10 1.88 Å | 2.3 |
| 4 | O1-C2-O3-H16 0°; O1-C2-O4-C5 0°; C2-O4-C5-C6 -177°; O4-C5-C6-C7 62°; N10-C11-C12-O13 -1° | 4.1 |

O=C(O)OCC[C@H]1CCc2cn[nH]c21:

| conformer | shape | ΔE (kJ/mol) |
| --- | --- | --- |
| 1 | O1-C2-O3-H15 179°; O1-C2-O4-C5 1°; C2-O4-C5-C6 104°; O4-C5-C6-C7 -67°; C5-C6-C7-C8 -177°; hydrogen bond N13-H···O1 2.08 Å | 0.0 |
| 2 | O1-C2-O3-H15 0°; O1-C2-O4-C5 -2°; C2-O4-C5-C6 180°; O4-C5-C6-C7 60°; C5-C6-C7-C8 163° | 0.9 |
| 3 | O1-C2-O3-H15 -1°; O1-C2-O4-C5 -2°; C2-O4-C5-C6 179°; O4-C5-C6-C7 56°; C5-C6-C7-C8 159° | 7.2 |
| 4 | O1-C2-O3-H15 0°; O1-C2-O4-C5 0°; C2-O4-C5-C6 -180°; O4-C5-C6-C7 63°; C5-C6-C7-C8 62° | 10.7 |
| 5 | O1-C2-O3-H15 180°; O1-C2-O4-C5 -2°; C2-O4-C5-C6 -87°; O4-C5-C6-C7 156°; C5-C6-C7-C8 163°; hydrogen bond N13-H···O1 2.12 Å | 11.1 |

O=C(O)OCCc1cnc(OC(F)(F)F)[nH]1:

| conformer | shape | ΔE (kJ/mol) |
| --- | --- | --- |
| 1 | O1-C2-O3-H17 0°; O1-C2-O4-C5 2°; C2-O4-C5-C6 179°; O4-C5-C6-C7 -64°; C5-C6-C7-C8 -121° | 0.0 |
| 2 | O1-C2-O3-H17 1°; O1-C2-O4-C5 4°; C2-O4-C5-C6 87°; O4-C5-C6-C7 65°; C5-C6-C7-C8 129° | 1.7 |
| 3 | O1-C2-O3-H17 0°; O1-C2-O4-C5 2°; C2-O4-C5-C6 179°; O4-C5-C6-C7 -65°; C5-C6-C7-C8 -123° | 1.9 |
| 4 | O1-C2-O3-H17 -179°; O1-C2-O4-C5 0°; C2-O4-C5-C6 -74°; O4-C5-C6-C7 131°; C5-C6-C7-C8 118°; hydrogen bond N16-H···O1 2.07 Å | 4.9 |
| 5 | O1-C2-O3-H17 0°; O1-C2-O4-C5 -1°; C2-O4-C5-C6 -80°; O4-C5-C6-C7 -174°; C5-C6-C7-C8 -100° | 10.2 |

O=C(O)OCCc1ncnnc1Nc1cccc(C(F)F)c1F:

| conformer | shape | ΔE (kJ/mol) |
| --- | --- | --- |
| 1 | O1-C2-O3-H24 3°; O1-C2-O4-C5 0°; C2-O4-C5-C6 -80°; O4-C5-C6-C7 -61°; C5-C6-C7-N8 -84° | 0.0 |
| 2 | O1-C2-O3-H24 0°; O1-C2-O4-C5 -1°; C2-O4-C5-C6 79°; O4-C5-C6-C7 175°; C5-C6-C7-N8 -2° | 8.6 |
| 3 | O1-C2-O3-H24 0°; O1-C2-O4-C5 0°; C2-O4-C5-C6 179°; O4-C5-C6-C7 176°; C5-C6-C7-N8 97° | 12.3 |
| 4 | O1-C2-O3-H24 178°; O1-C2-O4-C5 -4°; C2-O4-C5-C6 -92°; O4-C5-C6-C7 63°; C5-C6-C7-N8 -98° | 14.5 |
| 5 | O1-C2-O3-H24 0°; O1-C2-O4-C5 0°; C2-O4-C5-C6 -166°; O4-C5-C6-C7 58°; C5-C6-C7-N8 -121° | 22.4 |

O=C(O)OCCc1nnc(F)o1:

| conformer | shape | ΔE (kJ/mol) |
| --- | --- | --- |
| 1 | O1-C2-O3-H13 2°; O1-C2-O4-C5 -2°; C2-O4-C5-C6 -89°; O4-C5-C6-C7 67°; C5-C6-C7-N8 -103° | 0.0 |
| 2 | O1-C2-O3-H13 -1°; O1-C2-O4-C5 2°; C2-O4-C5-C6 76°; O4-C5-C6-C7 54°; C5-C6-C7-N8 -118° | 3.3 |
| 3 | O1-C2-O3-H13 0°; O1-C2-O4-C5 -1°; C2-O4-C5-C6 -77°; O4-C5-C6-C7 -56°; C5-C6-C7-N8 -90° | 3.6 |
| 4 | O1-C2-O3-H13 0°; O1-C2-O4-C5 0°; C2-O4-C5-C6 95°; O4-C5-C6-C7 -70°; C5-C6-C7-N8 -99° | 4.4 |
| 5 | O1-C2-O3-H13 0°; O1-C2-O4-C5 1°; C2-O4-C5-C6 -79°; O4-C5-C6-C7 -176°; C5-C6-C7-N8 61° | 7.4 |